Calculated conformers (isolated molecules, atoms numbered as in the SMILES, hydrogens last, ±0.4 kJ/mol)

O[C@@H](CN[C@@H]1CCCCNCC1)C[C@@H]1CC[C@@H]2CCC[C@H]2N1

conformer  shape                                                                                                                                                       relative energy (kJ/mol)
1          H23-O1-C2-C3 -162°; O1-C2-C3-N4 -168°; C2-C3-N4-C5 84°; C3-N4-C5-C6 -156°; O1-C2-C13-C14 68°; hydrogen bond O1-H···N22 1.93 Å                               0.00
2          H23-O1-C2-C3 58°; O1-C2-C3-N4 -164°; C2-C3-N4-C5 158°; C3-N4-C5-C6 -173°; O1-C2-C13-C14 178°; hydrogen bond N4-H···N22 2.14 Å                               3.85
3          H23-O1-C2-C3 37°; O1-C2-C3-N4 -52°; C2-C3-N4-C5 159°; C3-N4-C5-C6 55°; O1-C2-C13-C14 -49°; hydrogen bond O1-H···N4 2.10 Å; hydrogen bond N22-H···O1 2.22 Å  10.72
4          H23-O1-C2-C3 -81°; O1-C2-C3-N4 -61°; C2-C3-N4-C5 173°; C3-N4-C5-C6 -68°; O1-C2-C13-C14 -61°; hydrogen bond O1-H···N22 1.99 Å                                13.85
5          H23-O1-C2-C3 31°; O1-C2-C3-N4 -48°; C2-C3-N4-C5 -79°; C3-N4-C5-C6 -64°; O1-C2-C13-C14 -180°; hydrogen bond O1-H···N4 2.07 Å                                 16.05

O[C@@H](CN[C@@H]1CCCCNCC1)C[C@@H]1CC[C@H]2CCC[C@@H]2N1

conformer  shape                                                                                                                                                                                               relative energy (kJ/mol)
1          H23-O1-C2-C3 39°; O1-C2-C3-N4 -53°; C2-C3-N4-C5 165°; C3-N4-C5-C6 -175°; O1-C2-C13-C14 87°; C13 on C14 equatorial; C18 on C17 equatorial; C20 on C21 equatorial; hydrogen bond O1-H···N4 2.16 Å     0.00
2          H23-O1-C2-C3 -76°; O1-C2-C3-N4 52°; C2-C3-N4-C5 169°; C3-N4-C5-C6 -66°; O1-C2-C13-C14 46°; C13 on C14 equatorial; C18 on C17 equatorial; C20 on C21 equatorial                                      6.56
3          H23-O1-C2-C3 -162°; O1-C2-C3-N4 -57°; C2-C3-N4-C5 -62°; C3-N4-C5-C6 85°; O1-C2-C13-C14 62°; C13 on C14 equatorial; C18 on C17 equatorial; C20 on C21 equatorial; hydrogen bond O1-H···N22 1.95 Å    6.89
4          H23-O1-C2-C3 -162°; O1-C2-C3-N4 -178°; C2-C3-N4-C5 51°; C3-N4-C5-C6 -169°; O1-C2-C13-C14 60°; C13 on C14 equatorial; C18 on C17 equatorial; C20 on C21 equatorial; hydrogen bond O1-H···N22 1.95 Å  6.91
5          H23-O1-C2-C3 -96°; O1-C2-C3-N4 55°; C2-C3-N4-C5 -168°; C3-N4-C5-C6 62°; O1-C2-C13-C14 -59°; C13 on C14 equatorial; C18 on C17 equatorial; C20 on C21 equatorial; hydrogen bond O1-H···N22 1.87 Å    13.11

O[C@@H](CNc1nnsc1S)Cc1ccc2ncnnc2c1

conformer  shape                                                                                         relative energy (kJ/mol)
1          H22-O1-C2-C3 65°; O1-C2-C3-N4 -174°; C2-C3-N4-C5 63°; C3-N4-C5-N6 15°; S8-C9-S10-H27 100°     0.00
2          H22-O1-C2-C3 175°; O1-C2-C3-N4 59°; C2-C3-N4-C5 88°; C3-N4-C5-N6 22°; S8-C9-S10-H27 102°      3.37
3          H22-O1-C2-C3 49°; O1-C2-C3-N4 -45°; C2-C3-N4-C5 138°; C3-N4-C5-N6 129°; S8-C9-S10-H27 157°    3.91
4          H22-O1-C2-C3 -173°; O1-C2-C3-N4 61°; C2-C3-N4-C5 90°; C3-N4-C5-N6 -120°; S8-C9-S10-H27 -147°  8.27
5          H22-O1-C2-C3 -76°; O1-C2-C3-N4 41°; C2-C3-N4-C5 62°; C3-N4-C5-N6 -97°; S8-C9-S10-H27 -163°    8.46

O[C@@](COC(F)(F)F)(c1cnno1)C1CC1

conformer  shape                                                                                          relative energy (kJ/mol)
1          H17-O1-C2-C3 65°; O1-C2-C3-O4 -60°; C2-C3-O4-C5 -173°; C3-O4-C5-F6 -58°; O1-C2-C9-C10 14°      0.00
2          H17-O1-C2-C3 -62°; O1-C2-C3-O4 59°; C2-C3-O4-C5 -178°; C3-O4-C5-F6 -61°; O1-C2-C9-C10 135°     1.08
3          H17-O1-C2-C3 -158°; O1-C2-C3-O4 -177°; C2-C3-O4-C5 173°; C3-O4-C5-F6 -62°; O1-C2-C9-C10 -138°  1.15
4          H17-O1-C2-C3 179°; O1-C2-C3-O4 -178°; C2-C3-O4-C5 178°; C3-O4-C5-F6 -60°; O1-C2-C9-C10 -143°   3.28
5          H17-O1-C2-C3 -51°; O1-C2-C3-O4 61°; C2-C3-O4-C5 -175°; C3-O4-C5-F6 -59°; O1-C2-C9-C10 14°      3.60

O[C@@H](CO[C@H]1C[C@@H]2OCS[C@@H]21)Nc1nnns1

conformer  shape                                                                                                                          relative energy (kJ/mol)
1          H18-O1-C2-C3 176°; O1-C2-C3-O4 172°; C2-C3-O4-C5 -178°; C3-O4-C5-C6 -177°; O1-C2-N12-C13 66°; hydrogen bond O1-H···N14 2.14 Å  0.00
2          H18-O1-C2-C3 173°; O1-C2-C3-O4 75°; C2-C3-O4-C5 -93°; C3-O4-C5-C6 178°; O1-C2-N12-C13 59°; hydrogen bond O1-H···N14 2.25 Å     0.52
3          H18-O1-C2-C3 174°; O1-C2-C3-O4 78°; C2-C3-O4-C5 -114°; C3-O4-C5-C6 -57°; O1-C2-N12-C13 60°; hydrogen bond O1-H···N14 2.23 Å    8.43
4          H18-O1-C2-C3 -52°; O1-C2-C3-O4 64°; C2-C3-O4-C5 -177°; C3-O4-C5-C6 75°; O1-C2-N12-C13 62°                                      8.51
5          H18-O1-C2-C3 -31°; O1-C2-C3-O4 51°; C2-C3-O4-C5 177°; C3-O4-C5-C6 -176°; O1-C2-N12-C13 167°; hydrogen bond O1-H···O4 2.11 Å    11.38

O[C@@H](CO[C@@H]1CCNC1)c1nnsn1

conformer  shape                                                                                                                        relative energy (kJ/mol)
1          H15-O1-C2-C3 -57°; O1-C2-C3-O4 70°; C2-C3-O4-C5 -117°; C3-O4-C5-C6 167°; O1-C2-C10-N11 164°; hydrogen bond O1-H···N8 1.90 Å  0.00
2          H15-O1-C2-C3 -62°; O1-C2-C3-O4 63°; C2-C3-O4-C5 173°; C3-O4-C5-C6 -80°; O1-C2-C10-N11 173°                                   9.49
3          H15-O1-C2-C3 -63°; O1-C2-C3-O4 63°; C2-C3-O4-C5 177°; C3-O4-C5-C6 -80°; O1-C2-C10-N11 169°                                   9.59
4          H15-O1-C2-C3 -63°; O1-C2-C3-O4 63°; C2-C3-O4-C5 -177°; C3-O4-C5-C6 -172°; O1-C2-C10-N11 167°                                 12.09
5          H15-O1-C2-C3 46°; O1-C2-C3-O4 -58°; C2-C3-O4-C5 173°; C3-O4-C5-C6 -79°; O1-C2-C10-N11 -71°; hydrogen bond O1-H···O4 2.22 Å   16.32